Computed reaction thermochemistry (isolated molecules, 298.15 K, ±0.6 kcal/mol):

reaction: reaction enthalpy (kcal/mol); Gibbs energy of reaction (kcal/mol)
- CCNC(=O)CN=[N+]=[N-] + ClCl = [N-]=[N+]=NCC(=O)NCCCl + Cl: -28.8; -27.9
- CCNC(=O)CN=[N+]=[N-] + [H][H] = CCNC(=O)CN + N#N: -78.3; -79.9
- CCNC(=O)CN=[N+]=[N-] + C = CCNC(C)=O + CN=[N+]=[N-]: 3.9; 1.0
- CCNC(=O)CN=[N+]=[N-] + O = CCN + [N-]=[N+]=NCC(=O)O: 9.1; 8.2
- CCNC(=O)CO + C = CCNC=O + CCO: 9.5; 7.5
- CCNC(=O)CO + C = CCNC(C)=O + CO: 6.6; 4.0
- CCNC(=O)CO + ClCl = O=C(CO)NCCCl + Cl: -29.0; -28.2
- CCNC(=O)CO + ClCl = CC(Cl)NC(=O)CO + Cl: -31.0; -30.5
- CCNC(=O)CP(=O)(O)O + C = CCNC=O + CCP(=O)(O)O: 12.0; 8.0
- CCNC(=O)CP(=O)(O)O + ClCl = CCNC(=O)C(Cl)P(=O)(O)O + Cl: -24.7; -23.6
- CCNC(=O)CP(=O)(O)O + ClCl = CC(Cl)NC(=O)CP(=O)(O)O + Cl: -30.1; -29.1
- CCNC(=O)CP(=O)(O)O + C = CCNC(C)=O + CP(=O)(O)O: 4.7; 0.1
- CCNC(=O)CP(C)(C)=O + O = CCN + CP(C)(=O)CC(=O)O: 9.8; 8.6
- CCNC(=O)CP(C)(C)=O + ClCl = CC(Cl)NC(=O)CP(C)(C)=O + Cl: -32.6; -31.6
- CCNC(=O)CP(C)(C)=O + ClCl = CCNC(=O)C(Cl)P(C)(C)=O + Cl: -24.3; -23.6
- CCNC(=O)CP(C)(C)=O + C = CCNC(C)=O + CP(C)(C)=O: 5.8; 2.9
- CCNC(=O)CSC + C = CC + CNC(=O)CSC: 4.8; 3.3
- CCNC(=O)CSC + ClCl = CSCC(=O)NC(C)Cl + Cl: -32.4; -31.4
- CCNC(=O)CSC + C = CCNC(C)=O + CSC: 4.6; 2.0
- CCNC(=O)CSC + OO = CCNC(=O)CS(C)=O + O: -54.1; -52.0
- CCNC(=O)C[N+](=O)[O-] + ClCl = CC(Cl)NC(=O)C[N+](=O)[O-] + Cl: -30.7; -29.9
- CCNC(=O)C[N+](=O)[O-] + C = CCNC(C)=O + C[N+](=O)[O-]: 1.5; -2.2
- CCNC(=O)C[N+](=O)[O-] + 3 [H][H] = CCNC(=O)CN + 2 O: -107.4; -104.1
- CCNC(=O)C[N+](=O)[O-] + O = CCN + O=C(O)C[N+](=O)[O-]: 10.8; 9.2